Conformers, computed (isolated molecules, atoms numbered as in the SMILES, hydrogens last, machine-learned potential, ±0.004 eV)

**N#CN(C(=O)[C@H]1CCCNC1)[C@@H]1CCS[C@H]2CCCCC[C@@H]21**

| conformer | shape | ΔE (eV) |
| --- | --- | --- |
| 1 | C2-N3-C4-O5 -178°; N3-C4-C6-C7 157°; C2-N3-C12-C13 63°; C4 on C6 equatorial; N3 on C12 axial; C17 on C16 equatorial; C21 on C22 equatorial | 0.000 |
| 2 | C2-N3-C4-O5 -179°; N3-C4-C6-C7 75°; C2-N3-C12-C13 25° | 0.113 |
| 3 | C2-N3-C4-O5 -176°; N3-C4-C6-C7 155°; C2-N3-C12-C13 -121° | 0.305 |
| 4 | C2-N3-C4-O5 179°; N3-C4-C6-C7 78°; C2-N3-C12-C13 60° | 0.326 |

**N#CN(C(=O)COCC1CCCCC1)c1noc(NCCO)n1**

| conformer | shape | ΔE (eV) |
| --- | --- | --- |
| 1 | C2-N3-C4-O5 -9°; N3-C4-C6-O7 -42°; C4-C6-O7-C8 -67°; C6-O7-C8-C9 178°; O7-C8-C9-C10 -175°; C8 on C9 axial | 0.000 |
| 2 | C2-N3-C4-O5 -8°; N3-C4-C6-O7 -41°; C4-C6-O7-C8 -70°; C6-O7-C8-C9 176°; O7-C8-C9-C10 180°; C8 on C9 axial | 0.087 |
| 3 | C2-N3-C4-O5 176°; N3-C4-C6-O7 -179°; C4-C6-O7-C8 179°; C6-O7-C8-C9 -179°; O7-C8-C9-C10 -61°; C8 on C9 axial | 0.176 |
| 4 | C2-N3-C4-O5 179°; N3-C4-C6-O7 179°; C4-C6-O7-C8 76°; C6-O7-C8-C9 179°; O7-C8-C9-C10 175°; C8 on C9 axial | 0.216 |
| 5 | C2-N3-C4-O5 178°; N3-C4-C6-O7 -180°; C4-C6-O7-C8 180°; C6-O7-C8-C9 -180°; O7-C8-C9-C10 175°; C8 on C9 axial | 0.241 |

**N#CN(C(=O)c1ccc(CCO)c(Cl)c1)c1ccnnc1**

| conformer | shape | ΔE (eV) |
| --- | --- | --- |
| 1 | C2-N3-C4-O5 -154°; N3-C4-C6-C7 34°; C8-C9-C10-C11 94°; C9-C10-C11-O12 -63°; C10-C11-O12-H28 73° | 0.000 |
| 2 | C2-N3-C4-O5 -157°; N3-C4-C6-C7 37°; C8-C9-C10-C11 94°; C9-C10-C11-O12 -63°; C10-C11-O12-H28 71° | 0.009 |
| 3 | C2-N3-C4-O5 -157°; N3-C4-C6-C7 -145°; C8-C9-C10-C11 -95°; C9-C10-C11-O12 63°; C10-C11-O12-H28 -71° | 0.014 |
| 4 | C2-N3-C4-O5 -156°; N3-C4-C6-C7 -147°; C8-C9-C10-C11 -96°; C9-C10-C11-O12 179°; C10-C11-O12-H28 177° | 0.049 |
| 5 | C2-N3-C4-O5 -152°; N3-C4-C6-C7 -149°; C8-C9-C10-C11 -4°; C9-C10-C11-O12 65°; C10-C11-O12-H28 63° | 0.057 |

**N#CN(C(=O)c1ccccc1)c1ccsc1C#CF**

| conformer | shape | ΔE (eV) |
| --- | --- | --- |
| 1 | C2-N3-C4-O5 155°; N3-C4-C6-C7 -37°; C2-N3-C12-C13 -44° | 0.000 |
| 2 | C2-N3-C4-O5 163°; N3-C4-C6-C7 146°; C2-N3-C12-C13 131° | 0.007 |
| 3 | C2-N3-C4-O5 -8°; N3-C4-C6-C7 148°; C2-N3-C12-C13 -63° | 0.016 |

**N#CN(C(=O)c1ncns1)[C@H]1CC[C@H]1Oc1n[nH]c2ncncc12**

| conformer | shape | ΔE (eV) |
| --- | --- | --- |
| 1 | C2-N3-C4-O5 170°; N3-C4-C6-N7 -24°; C2-N3-C11-C12 -25°; C13-C14-O15-C16 179°; C14-O15-C16-N17 14° | 0.000 |
| 2 | C2-N3-C4-O5 -174°; N3-C4-C6-N7 19°; C2-N3-C11-C12 -33°; C13-C14-O15-C16 180°; C14-O15-C16-N17 3° | 0.042 |
| 3 | C2-N3-C4-O5 3°; N3-C4-C6-N7 -9°; C2-N3-C11-C12 -25°; C13-C14-O15-C16 -180°; C14-O15-C16-N17 7° | 0.045 |
| 4 | C2-N3-C4-O5 -164°; N3-C4-C6-N7 20°; C2-N3-C11-C12 -26°; C13-C14-O15-C16 -75°; C14-O15-C16-N17 -1° | 0.125 |
| 5 | C2-N3-C4-O5 2°; N3-C4-C6-N7 -11°; C2-N3-C11-C12 -3°; C13-C14-O15-C16 -78°; C14-O15-C16-N17 1° | 0.133 |

**N#CN(C(=O)c1ncns1)[C@H]1CC[C@@H]1Oc1n[nH]c2ncncc12**

| conformer | shape | ΔE (eV) |
| --- | --- | --- |
| 1 | C2-N3-C4-O5 5°; N3-C4-C6-N7 -11°; C2-N3-C11-C12 -36°; C13-C14-O15-C16 -177°; C14-O15-C16-N17 -14° | 0.000 |
| 2 | C2-N3-C4-O5 -167°; N3-C4-C6-N7 21°; C2-N3-C11-C12 -49°; C13-C14-O15-C16 -179°; C14-O15-C16-N17 2° | 0.014 |
| 3 | C2-N3-C4-O5 170°; N3-C4-C6-N7 -16°; C2-N3-C11-C12 -52°; C13-C14-O15-C16 78°; C14-O15-C16-N17 -3° | 0.106 |
| 4 | C2-N3-C4-O5 2°; N3-C4-C6-N7 -27°; C2-N3-C11-C12 -34°; C13-C14-O15-C16 -63°; C14-O15-C16-N17 30° | 0.154 |
| 5 | C2-N3-C4-O5 -169°; N3-C4-C6-N7 18°; C2-N3-C11-C12 116°; C13-C14-O15-C16 80°; C14-O15-C16-N17 -3° | 0.195 |